## Conformers, computed (isolated molecules, atoms numbered as in the SMILES, hydrogens last, from a machine-learned potential, ±0.4 kJ/mol)

### CC(=O)Oc1ccccc1C(C)(C)C

| conformer | shape | energy above the lowest (kJ/mol) |
| --- | --- | --- |
| 1 | C1-C2-O4-C5 179°; C2-O4-C5-C6 -65°; C9-C10-C11-C12 0° | 0.0 |
| 2 | C1-C2-O4-C5 179°; C2-O4-C5-C6 -84°; C9-C10-C11-C12 177° | 9.1 |
| 3 | C1-C2-O4-C5 -6°; C2-O4-C5-C6 -73°; C9-C10-C11-C12 -118° | 14.1 |

### C=C(/C=C/C#CC)Cc1ccccc1

| conformer | shape | energy above the lowest (kJ/mol) |
| --- | --- | --- |
| 1 | C1-C2-C3-C4 180°; C1-C2-C8-C9 0°; C2-C8-C9-C10 -89° | 0.0 |
| 2 | C1-C2-C3-C4 180°; C1-C2-C8-C9 -111°; C2-C8-C9-C10 35° | 0.2 |
| 3 | C1-C2-C3-C4 -34°; C1-C2-C8-C9 -116°; C2-C8-C9-C10 -119° | 10.8 |
| 4 | C1-C2-C3-C4 33°; C1-C2-C8-C9 -119°; C2-C8-C9-C10 -128° | 11.6 |
| 5 | C1-C2-C3-C4 -32°; C1-C2-C8-C9 119°; C2-C8-C9-C10 124° | 11.7 |

### CN[C@H]1C[N@]1[C@](c1cccnc1)(C(F)(F)F)S(C)(=O)=O

| conformer | shape | energy above the lowest (kJ/mol) |
| --- | --- | --- |
| 1 | C1-N2-C3-C4 -159°; C4-N5-C6-C7 94°; N5-C6-C7-C8 175°; N5-C6-C13-F14 -47°; N5-C6-S17-C18 -58° | 0.0 |
| 2 | C1-N2-C3-C4 91°; C4-N5-C6-C7 88°; N5-C6-C7-C8 170°; N5-C6-C13-F14 180°; N5-C6-S17-C18 -64° | 1.8 |
| 3 | C1-N2-C3-C4 -32°; C4-N5-C6-C7 96°; N5-C6-C7-C8 -8°; N5-C6-C13-F14 67°; N5-C6-S17-C18 -64° | 1.9 |
| 4 | C1-N2-C3-C4 88°; C4-N5-C6-C7 92°; N5-C6-C7-C8 -8°; N5-C6-C13-F14 -55°; N5-C6-S17-C18 -63° | 4.8 |
| 5 | C1-N2-C3-C4 -156°; C4-N5-C6-C7 101°; N5-C6-C7-C8 34°; N5-C6-C13-F14 -165°; N5-C6-S17-C18 -164° | 5.3 |

### CN[C@H]1C[N@]1[C@@](c1cccnc1)(C(F)(F)F)S(C)(=O)=O

| conformer | shape | energy above the lowest (kJ/mol) |
| --- | --- | --- |
| 1 | C1-N2-C3-C4 -151°; C4-N5-C6-C7 -37°; N5-C6-C7-C8 -74°; N5-C6-C13-F14 -58°; N5-C6-S17-C18 -54° | 0.0 |
| 2 | C1-N2-C3-C4 -156°; C4-N5-C6-C7 95°; N5-C6-C7-C8 179°; N5-C6-C13-F14 68°; N5-C6-S17-C18 83° | 1.5 |
| 3 | C1-N2-C3-C4 92°; C4-N5-C6-C7 -169°; N5-C6-C7-C8 -169°; N5-C6-C13-F14 -69°; N5-C6-S17-C18 58° | 1.7 |
| 4 | C1-N2-C3-C4 -170°; C4-N5-C6-C7 -37°; N5-C6-C7-C8 -79°; N5-C6-C13-F14 -56°; N5-C6-S17-C18 -50° | 6.8 |

### CN[C@H]1C[N@@]1[C@@](c1cccnc1)(C(F)(F)F)S(C)(=O)=O

| conformer | shape | energy above the lowest (kJ/mol) |
| --- | --- | --- |
| 1 | C1-N2-C3-C4 88°; C4-N5-C6-C7 -86°; N5-C6-C7-C8 -165°; N5-C6-C13-F14 -44°; N5-C6-S17-C18 66° | 0.0 |
| 2 | C1-N2-C3-C4 114°; C4-N5-C6-C7 174°; N5-C6-C7-C8 177°; N5-C6-C13-F14 70°; N5-C6-S17-C18 88°; hydrogen bond N2-H···O19 2.13 Å | 0.0 |
| 3 | C1-N2-C3-C4 80°; C4-N5-C6-C7 28°; N5-C6-C7-C8 -65°; N5-C6-C13-F14 172°; N5-C6-S17-C18 -59° | 1.8 |
| 4 | C1-N2-C3-C4 79°; C4-N5-C6-C7 28°; N5-C6-C7-C8 119°; N5-C6-C13-F14 -70°; N5-C6-S17-C18 -60° | 3.7 |
| 5 | C1-N2-C3-C4 81°; C4-N5-C6-C7 26°; N5-C6-C7-C8 -61°; N5-C6-C13-F14 168°; N5-C6-S17-C18 169° | 7.9 |

### O=C(O)/C=C/C=C/C=C/C1CC1

| conformer | shape | energy above the lowest (kJ/mol) |
| --- | --- | --- |
| 1 | O1-C2-O3-H13 0°; O1-C2-C4-C5 0°; C4-C5-C6-C7 -180°; C6-C7-C8-C9 -179°; C8-C9-C10-C11 17° | 0.0 |
| 2 | O1-C2-O3-H13 0°; O1-C2-C4-C5 -179°; C4-C5-C6-C7 -180°; C6-C7-C8-C9 -180°; C8-C9-C10-C11 -17° | 1.5 |
| 3 | O1-C2-O3-H13 0°; O1-C2-C4-C5 0°; C4-C5-C6-C7 -180°; C6-C7-C8-C9 -27°; C8-C9-C10-C11 -86° | 12.8 |
| 4 | O1-C2-O3-H13 0°; O1-C2-C4-C5 -180°; C4-C5-C6-C7 -180°; C6-C7-C8-C9 -28°; C8-C9-C10-C11 -88° | 14.2 |
| 5 | O1-C2-O3-H13 0°; O1-C2-C4-C5 -180°; C4-C5-C6-C7 -19°; C6-C7-C8-C9 179°; C8-C9-C10-C11 -46° | 15.8 |